Electron affinities of radicals (computed, isolated molecules, 298.15 K, from a machine-learned potential, ±2 kJ/mol):

radical	anion	electron affinity (kJ/mol)
[NH]NC1COc2nn(CC=NO)nc2C1	[NH-]NC1COc2nn(CC=NO)nc2C1	58
N[N]C1COc2nn(CC=NO)nc2C1	N[N-]C1COc2nn(CC=NO)nc2C1	79
c1cc2c(s1)C1[N]CCCC1OC2	c1cc2c(s1)C1[N-]CCCC1OC2	129
C=C[C](N)C(=O)OCC(C)(C)C	C=C[C-](N)C(=O)OCC(C)(C)C	134
C=CC([NH])C(=O)OCC(C)(C)C	C=CC([NH-])C(=O)OCC(C)(C)C	138
CC([NH])CS(C)(=O)=O	CC([NH-])CS(C)(=O)=O	162
NNC1COc2nn(CC=N[O])nc2C1	NNC1COc2nn(CC=N[O-])nc2C1	183
CC(N)[CH]S(C)(=O)=O	CC(N)[CH-]S(C)(=O)=O	201
[CH2]S(=O)(=O)CC(C)N	[CH2-]S(=O)(=O)CC(C)N	226